**Horse cut from germanium, Ge55H62, heated, 1.5 ps at each temperature, calculated**

temperature (K),bonds left from before heating,pieces,outcome
300,100%,1,holds its shape
700,100%,1,holds its shape
1100,100%,1,holds its shape
1600,100%,1,holds its shape
2200,92%,4,breaks up

Pieces at the end of 2200 K: Ge55H59 and 3 H